## Conformers of C#CC[C@@H](C)[C@@]1(Cl)CC[C@@H](C)[C@H]1C(F)F, computed (gas phase, atoms numbered as in the SMILES, hydrogens last, from a machine-learned potential, ±0.1 kcal/mol)

conformer: shape | relative energy (kcal/mol)
1: C2-C3-C4-C5 62°; C3-C4-C6-Cl7 -68°; C10-C12-C13-F14 -175° | 0.00
2: C2-C3-C4-C5 154°; C3-C4-C6-Cl7 -67°; C10-C12-C13-F14 -175° | 0.94
3: C2-C3-C4-C5 63°; C3-C4-C6-Cl7 -64°; C10-C12-C13-F14 174° | 2.05
4: C2-C3-C4-C5 -57°; C3-C4-C6-Cl7 -76°; C10-C12-C13-F14 -174° | 2.51
5: C2-C3-C4-C5 153°; C3-C4-C6-Cl7 -64°; C10-C12-C13-F14 175° | 2.64